Electron affinities of radicals (calculated, gas phase, 298.15 K, ±0.6 kcal/mol):

| radical | anion | electron affinity (kcal/mol) |
| --- | --- | --- |
| [CH2]C(=O)C(=O)COc1ccccc1 | [CH2-]C(=O)C(=O)COc1ccccc1 | 61.4 |
| CC(=O)C(=O)[CH]Oc1ccccc1 | CC(=O)C(=O)[CH-]Oc1ccccc1 | 52.9 |
| [CH2]C(=O)C(=O)Cc1ccc(N)cc1 | [CH2-]C(=O)C(=O)Cc1ccc(N)cc1 | 55.9 |
| CC(=O)C(=O)[CH]c1ccc(N)cc1 | CC(=O)C(=O)[CH-]c1ccc(N)cc1 | 50.9 |
| CC(=O)C(=O)Cc1ccc([NH])cc1 | CC(=O)C(=O)Cc1ccc([NH-])cc1 | 47.3 |
| [CH2]C(=O)C(=O)Cc1ccccc1 | [CH2-]C(=O)C(=O)Cc1ccccc1 | 57.5 |
| CC(=O)C(=O)[CH]c1ccccc1 | CC(=O)C(=O)[CH-]c1ccccc1 | 57.2 |
| [CH2]C(=O)C(=O)O | [CH2-]C(=O)C(=O)O | 67.1 |
| [CH2]C(=O)C(C)=O | [CH2-]C(=O)C(C)=O | 52.7 |
| [CH2]C(=O)C(F)(F)F | [CH2-]C(=O)C(F)(F)F | 60.5 |